Isomers (computed, gas phase, 298.15 K)

C14H16O2 (±1.1 kJ/mol):

isomer,ΔH relative to the lowest isomer listed (kJ/mol)
COC(=O)c1cccc(/C=C\CC2CC2)c1,9
COC(=O)c1cccc(/C=C/CC2CC2)c1,0

C6H12BNO5 (±1 kJ/mol):

isomer,ΔH relative to the lowest isomer listed (kJ/mol)
COC(=O)C/N=C(/CB(O)O)OC,9
COC(=O)C/N=C(\CB(O)O)OC,0

C6H6FNO4 (±0.9 kJ/mol):

isomer,ΔH relative to the lowest isomer listed (kJ/mol)
O=C(O)[C@H]1C(=O)NC(=O)[C@H]1CF,16
O=C(O)[C@H]1C(=O)NC(=O)[C@@H]1CF,0

C8H14O3 (±0.9 kJ/mol):

isomer,ΔH relative to the lowest isomer listed (kJ/mol)
OCO[C@]12CCC[C@@H]1COC2,48
OCO[C@]12CCC[C@H]1COC2,0

C14H21NO (±3 kJ/mol):

isomer,ΔH relative to the lowest isomer listed (kJ/mol)
CC(C)(C)[C@H]1CN(c2ccccc2)CCO1,110
Cc1c[nH]cc1CC(=O)C1CCCCCC1,85
CN(CC(C)(C)C)C(=O)Cc1ccccc1,29
CC(=O)c1cc(C(C)C)cc(C(C)(C)C)n1,18
CC(C)c1cccc(C(C)(C)C)c1C(N)=O,0

C13H11ClN2O3S (±1.3 kJ/mol):

isomer,ΔH relative to the lowest isomer listed (kJ/mol)
C=Cc1cc(/C=N\O)c2cncc(Cl)c2c1S(C)(=O)=O,10
C=Cc1cc(/C=N/O)c2cncc(Cl)c2c1S(C)(=O)=O,0

C7H12N2O2 (±2 kJ/mol):

isomer,ΔH relative to the lowest isomer listed (kJ/mol)
O=CCNC(=O)NCC1CC1,40
CN(CCO)C(=O)CCC#N,0

C6H6N4O4 (±3 kJ/mol):

isomer,ΔH relative to the lowest isomer listed (kJ/mol)
Nc1ccc([N+](=O)[O-])c(N)c1[N+](=O)[O-],432
O=C(OC1(C(=O)O)CC1)n1cnnn1,137
CC(=O)N(C(N)=O)C(=O)c1ncno1,0